Calculated bond lengths and angles (isolated molecules, atoms numbered as in the SMILES, hydrogens last):

C[P@@](CCN)c1cc(S(N)(=O)=O)nc2oc([N+](=O)[O-])c([N+](=O)[O-])c12:

bond: length (Å)
- C1-P2: 1.832
- P2-C3: 1.849
- C3-C4: 1.531
- C4-N5: 1.455
- P2-C6: 1.832
- C6:C7: 1.395
- C7:C8: 1.397
- C8-S9: 1.783
- S9-N10: 1.625
- S9=O11: 1.427
- S9=O12: 1.423
- C8:N13: 1.330
- N13:C14: 1.309
- C14:O15: 1.365
- O15:C16: 1.345
- C16-N17: 1.436
- N17=O18: 1.223
- N17-O19: 1.216
- C16:C20: 1.353
- C20-N21: 1.453
- N21=O22: 1.214
- N21-O23: 1.221
- C20:C24: 1.434
- C24:C6: 1.404
- C24:C14: 1.404
- C1-H25: 1.090
- C1-H26: 1.089
- C1-H27: 1.089
- C3-H28: 1.094
- C3-H29: 1.091
- C4-H30: 1.090
- C4-H31: 1.091
- N5-H32: 1.011
- N5-H33: 1.012
- C7-H34: 1.079
- N10-H35: 1.008
- N10-H36: 1.008

angle: value (degrees)
- C1-P2-C3: 100.4
- C1-P2-C6: 101.1
- C3-P2-C6: 98.1
- P2-C3-C4: 111.3
- C3-C4-N5: 114.9
- P2-C6-C7: 124.9
- P2-C6-C24: 120.5
- C7-C6-C24: 114.5
- C6-C7-C8: 120.4
- C7-C8-S9: 118.9
- C7-C8-N13: 125.9
- S9-C8-N13: 115.1
- C8-S9-N10: 102.8
- C8-S9-O11: 106.6

CP(C)[C@@H]1CCC[C@@H]2CCCN[C@@H]21:

bond: length (Å)
- C1-P2: 1.837
- P2-C3: 1.838
- P2-C4: 1.856
- C4-C5: 1.530
- C5-C6: 1.526
- C6-C7: 1.524
- C7-C8: 1.527
- C8-C9: 1.530
- C9-C10: 1.527
- C10-C11: 1.520
- C11-N12: 1.457
- N12-C13: 1.459
- C13-C4: 1.532
- C13-C8: 1.534
- C1-H14: 1.088
- C1-H15: 1.092
- C1-H16: 1.090
- C3-H17: 1.090
- C3-H18: 1.092
- C3-H19: 1.089
- C4-H20: 1.098
- C5-H21: 1.091
- C5-H22: 1.092
- C6-H23: 1.095
- C6-H24: 1.091
- C7-H25: 1.091
- C7-H26: 1.093
- C8-H27: 1.096
- C9-H28: 1.094
- C9-H29: 1.092
- C10-H30: 1.091
- C10-H31: 1.091
- C11-H32: 1.090
- C11-H33: 1.103
- N12-H34: 1.013
- C13-H35: 1.105

angle: value (degrees)
- C1-P2-C3: 98.4
- C1-P2-C4: 99.5
- C3-P2-C4: 99.7
- P2-C4-C5: 111.5
- P2-C4-C13: 111.5
- C5-C4-C13: 111.1
- C4-C5-C6: 110.9
- C5-C6-C7: 111.0
- C6-C7-C8: 111.3
- C7-C8-C9: 112.8
- C7-C8-C13: 111.2
- C9-C8-C13: 109.4
- C8-C9-C10: 112.1
- C9-C10-C11: 110.2

CP(C)[C@@H]1CCC[C@@H]2CCCN[C@H]21:

bond: length (Å)
- C1-P2: 1.838
- P2-C3: 1.842
- P2-C4: 1.866
- C4-C5: 1.531
- C5-C6: 1.526
- C6-C7: 1.522
- C7-C8: 1.523
- C8-C9: 1.524
- C9-C10: 1.522
- C10-C11: 1.517
- C11-N12: 1.461
- N12-C13: 1.461
- C13-C4: 1.534
- C13-C8: 1.530
- C1-H14: 1.090
- C1-H15: 1.092
- C1-H16: 1.088
- C3-H17: 1.090
- C3-H18: 1.088
- C3-H19: 1.092
- C4-H20: 1.097
- C5-H21: 1.096
- C5-H22: 1.089
- C6-H23: 1.091
- C6-H24: 1.094
- C7-H25: 1.095
- C7-H26: 1.092
- C8-H27: 1.097
- C9-H28: 1.096
- C9-H29: 1.092
- C10-H30: 1.091
- C10-H31: 1.092
- C11-H32: 1.090
- C11-H33: 1.101
- N12-H34: 1.014
- C13-H35: 1.107

angle: value (degrees)
- C1-P2-C3: 97.2
- C1-P2-C4: 102.1
- C3-P2-C4: 100.2
- P2-C4-C5: 112.3
- P2-C4-C13: 110.6
- C5-C4-C13: 109.2
- C4-C5-C6: 111.4
- C5-C6-C7: 111.4
- C6-C7-C8: 111.6
- C7-C8-C9: 111.5
- C7-C8-C13: 110.2
- C9-C8-C13: 110.9
- C8-C9-C10: 111.3
- C9-C10-C11: 109.6